Computed effects of one substituent (isolated molecules, 298.15 K, ±0.02 eV):

Deprotonation enthalpy:

substituent,molecule,product,deprotonation enthalpy (eV)
carboxy,CN(C)CNC(=O)NCC(=O)O,CN(C)C[N-]C(=O)NCC(=O)O,14.778
methylsulfonyl,CN(C)CNC(=O)NCS(C)(=O)=O,CN(C)C[N-]C(=O)NCS(C)(=O)=O,14.989
bromo,CN(C)CNC(=O)NCBr,CN(C)C[N-]C(=O)NCBr,15.056
nitro,CN(C)CNC(=O)NC[N+](=O)[O-],CN(C)C[N-]C(=O)NC[N+](=O)[O-],15.129
carbamoyl,CN(C)CNC(=O)NCC(N)=O,CN(C)C[N-]C(=O)NCC(N)=O,15.149
acetamido,CC(=O)NCNC(=O)NCN(C)C,CC(=O)NCNC(=O)[N-]CN(C)C,15.207
acetoxy,CC(=O)OCNC(=O)NCN(C)C,CC(=O)OCNC(=O)[N-]CN(C)C,15.214
hydroxymethyl,CN(C)CNC(=O)NCCO,CN(C)C[N-]C(=O)NCCO,15.226
trifluoromethyl,CN(C)CNC(=O)NCC(F)(F)F,CN(C)C[N-]C(=O)NCC(F)(F)F,15.269
formyl,CN(C)CNC(=O)NCC=O,CN(C)C[N-]C(=O)NCC=O,15.302
methylthio,CSCNC(=O)NCN(C)C,CSCNC(=O)[N-]CN(C)C,15.314
mercapto,CN(C)CNC(=O)NCS,CN(C)C[N-]C(=O)NCS,15.341
phenyl,CN(C)CNC(=O)NCc1ccccc1,CN(C)C[N-]C(=O)NCc1ccccc1,15.408
methoxy,COCNC(=O)NCN(C)C,COCNC(=O)[N-]CN(C)C,15.409
methoxycarbonyl,COC(=O)CNC(=O)NCN(C)C,COC(=O)CNC(=O)[N-]CN(C)C,15.533
H,CNC(=O)NCN(C)C,CNC(=O)[N-]CN(C)C,15.541
vinyl,C=CCNC(=O)NCN(C)C,C=CCNC(=O)[N-]CN(C)C,15.556
isopropyl,CC(C)CNC(=O)NCN(C)C,CC(C)CNC(=O)[N-]CN(C)C,15.616
ethyl,CCCNC(=O)NCN(C)C,CCCNC(=O)[N-]CN(C)C,15.625
methyl,CCNC(=O)NCN(C)C,CCNC(=O)[N-]CN(C)C,15.657

Hydrogenation of the C#C bond to C=C with [H][H]:

substituent,molecule,product,reaction enthalpy (eV)
methylsulfinyl,COc1ccc(CC#CS(C)=O)cc1,COc1ccc(CC=CS(C)=O)cc1,-2.069
2-furyl,COc1ccc(CC#Cc2ccco2)cc1,COc1ccc(CC=Cc2ccco2)cc1,-1.888
2-thienyl,COc1ccc(CC#Cc2cccs2)cc1,COc1ccc(CC=Cc2cccs2)cc1,-1.802
H,C#CCc1ccc(OC)cc1,C=CCc1ccc(OC)cc1,-1.793
cyclopropyl,COc1ccc(CC#CC2CC2)cc1,COc1ccc(CC=CC2CC2)cc1,-1.757
2-oxopropyl,COc1ccc(CC#CCC(C)=O)cc1,COc1ccc(CC=CCC(C)=O)cc1,-1.732

Proton affinity:

substituent,molecule,product,proton affinity (eV)
formyl,O=Cc1cccc(C(=O)OCF)c1,O=Cc1cccc(C(=[OH+])OCF)c1,8.356
bromo,O=C(OCF)c1cccc(Br)c1,[OH+]=C(OCF)c1cccc(Br)c1,8.361
carboxy,O=C(O)c1cccc(C(=O)OCF)c1,O=C(O)c1cccc(C(=[OH+])OCF)c1,8.420
acetyl,CC(=O)c1cccc(C(=O)OCF)c1,CC(=O)c1cccc(C(=[OH+])OCF)c1,8.468
carbamoyl,NC(=O)c1cccc(C(=O)OCF)c1,NC(=O)c1cccc(C(=[OH+])OCF)c1,8.490
H,O=C(OCF)c1ccccc1,[OH+]=C(OCF)c1ccccc1,8.504
hydroxy,O=C(OCF)c1cccc(O)c1,Oc1cccc(C(=[OH+])OCF)c1,8.522
vinyl,C=Cc1cccc(C(=O)OCF)c1,C=Cc1cccc(C(=[OH+])OCF)c1,8.546
methylthio,CSc1cccc(C(=O)OCF)c1,CSc1cccc(C(=[OH+])OCF)c1,8.561
acetoxy,CC(=O)Oc1cccc(C(=O)OCF)c1,CC(=O)Oc1cccc(C(=[OH+])OCF)c1,8.587
methyl,Cc1cccc(C(=O)OCF)c1,Cc1cccc(C(=[OH+])OCF)c1,8.594
methoxy,COc1cccc(C(=O)OCF)c1,COc1cccc(C(=[OH+])OCF)c1,8.594
phenyl,O=C(OCF)c1cccc(-c2ccccc2)c1,[OH+]=C(OCF)c1cccc(-c2ccccc2)c1,8.604
ethyl,CCc1cccc(C(=O)OCF)c1,CCc1cccc(C(=[OH+])OCF)c1,8.612
isopropyl,CC(C)c1cccc(C(=O)OCF)c1,CC(C)c1cccc(C(=[OH+])OCF)c1,8.621
amino,Nc1cccc(C(=O)OCF)c1,Nc1cccc(C(=[OH+])OCF)c1,8.677
hydroxymethyl,O=C(OCF)c1cccc(CO)c1,OCc1cccc(C(=[OH+])OCF)c1,8.699
benzyl,O=C(OCF)c1cccc(Cc2ccccc2)c1,[OH+]=C(OCF)c1cccc(Cc2ccccc2)c1,8.730
acetamido,CC(=O)Nc1cccc(C(=O)OCF)c1,CC(=O)Nc1cccc(C(=[OH+])OCF)c1,8.742
dimethylamino,CN(C)c1cccc(C(=O)OCF)c1,CN(C)c1cccc(C(=[OH+])OCF)c1,8.807